Calculated positions (Å), displacements from the relaxed shape (Å), forces (eV/Å, ±0.009) and work on the way back, half of force times distance (eV), distorted molecules. Atoms in the order of the SMILES, hydrogens last

## CC(=O)O[C@H]1C[C@@H]1/C=C/c1ccc(C#N)cc1

atom x y z dx dy dz Fx Fy Fz work
C1 -3.775 3.500 1.898 0.087 -0.009 0.006 -2.163 1.652 -0.533 0.103
C2 -3.109 2.267 1.464 0.016 -0.017 0.019 -0.701 1.927 -1.437 0.036
O3 -2.433 1.595 2.160 -0.013 0.000 0.029 0.872 -1.548 0.414 0.000
O4 -3.391 2.105 0.128 -0.014 0.084 -0.011 1.319 -2.961 0.343 0.135
C5 -2.762 0.812 -0.334 -0.020 -0.051 0.020 0.829 5.264 -1.242 0.155
C6 -2.504 0.777 -1.749 0.064 -0.040 0.074 -2.752 2.595 -4.829 0.319
C7 -1.337 1.046 -0.950 0.023 0.030 -0.031 0.615 -1.557 2.527 0.055
C8 -0.361 -0.007 -0.690 0.025 0.060 0.054 -3.275 -2.792 -1.037 0.153
C9 0.914 0.160 -0.528 -0.007 0.026 0.006 2.073 -3.212 0.297 0.048
C10 1.934 -0.963 -0.372 0.002 -0.056 -0.032 -0.507 4.843 0.385 0.142
C11 1.638 -2.223 -0.680 -0.057 0.036 -0.060 6.364 -3.100 2.601 0.315
C12 2.634 -3.231 -0.365 -0.042 -0.018 0.044 -0.003 0.821 -1.119 0.032
C13 3.905 -2.806 0.059 -0.022 0.023 -0.023 1.507 -4.808 -0.283 0.069
C14 5.045 -3.864 0.215 0.099 -0.048 -0.078 -18.101 18.773 -5.030 1.150
N15 5.713 -4.605 0.447 -0.054 0.010 -0.015 15.682 -17.062 5.049 0.547
C16 4.197 -1.539 0.342 0.012 -0.052 -0.013 -0.350 4.506 -0.060 0.119
C17 3.198 -0.548 0.093 0.004 -0.006 -0.048 0.440 -2.706 0.381 0.000
H18 -3.737 4.356 1.161 0.050 0.062 0.017 0.117 -1.181 0.662 0.028
H19 -4.860 3.259 2.018 0.055 -0.004 0.006 0.673 0.197 -0.213 -0.017
H20 -3.466 3.851 2.855 -0.006 0.008 0.012 0.570 0.043 0.618 -0.002
H21 -3.027 0.011 0.206 -0.055 0.046 0.005 -0.643 -2.633 1.899 0.038
H22 -2.716 -0.122 -2.362 -0.038 0.014 -0.045 0.695 0.439 0.704 0.026
H23 -2.855 1.751 -2.393 0.048 0.074 -0.011 0.597 -2.482 1.779 0.087
H24 -0.908 1.998 -0.762 0.058 -0.025 0.124 -0.285 1.072 -0.416 0.047
H25 -0.845 -1.068 -0.772 -0.063 0.009 0.004 1.188 1.740 0.302 0.029
H26 1.314 1.096 -0.486 0.032 -0.059 -0.011 0.981 2.554 0.089 0.060
H27 0.804 -2.593 -0.993 0.064 -0.023 0.024 -5.181 -1.506 -1.998 0.172
H28 2.535 -4.303 -0.609 0.048 -0.050 0.021 -0.343 0.816 0.200 0.027
H29 5.164 -1.169 0.683 0.010 0.023 -0.048 -0.200 -0.534 -0.075 0.005
H30 3.403 0.455 0.359 0.008 -0.044 0.004 -0.014 0.837 0.023 0.018

Sum of the work: 3.897 eV. Energy above the relaxed shape: 3.788 eV

## O=C=C(Cc1ccc(C(F)(F)F)cc1)[N+](=O)[O-]

atom x y z dx dy dz Fx Fy Fz work
O1 1.873 -1.097 -2.195 0.000 0.000 0.000 0.060 -0.690 -0.138 0.000
C2 1.778 0.026 -1.974 0.000 0.000 0.000 0.703 -6.345 -1.430 0.000
C3 1.647 1.217 -1.706 0.012 -0.104 -0.023 -1.323 9.538 2.447 0.532
C4 0.735 1.869 -0.616 0.000 0.000 0.000 0.368 -1.123 -0.557 0.000
C5 0.002 0.751 0.078 0.000 0.000 0.000 -0.129 0.105 0.152 0.000
C6 0.528 0.170 1.231 0.000 0.000 0.000 -0.003 0.015 0.002 0.000
C7 -0.119 -0.893 1.846 0.000 0.000 0.000 -0.015 -0.012 -0.021 0.000
C8 -1.300 -1.385 1.300 0.000 0.000 0.000 -0.003 -0.033 0.015 0.000
C9 -2.019 -2.509 1.987 0.000 0.000 0.000 0.012 0.041 -0.009 0.000
F10 -1.169 -3.360 2.569 0.000 0.000 0.000 0.007 -0.011 0.010 0.000
F11 -2.774 -3.211 1.139 0.000 0.000 0.000 -0.014 -0.014 -0.010 0.000
F12 -2.833 -2.053 2.950 0.000 0.000 0.000 -0.007 -0.001 0.008 0.000
C13 -1.836 -0.817 0.151 0.000 0.000 0.000 0.020 0.009 -0.013 0.000
C14 -1.181 0.247 -0.457 0.000 0.000 0.000 -0.020 -0.013 0.028 0.000
N15 2.432 2.188 -2.492 0.000 0.000 0.000 0.163 -0.864 -0.242 0.000
O16 2.345 3.387 -2.272 0.000 0.000 0.000 -0.234 -0.669 0.185 0.000
O17 3.146 1.668 -3.348 0.000 0.000 0.000 0.078 0.300 -0.067 0.000
H18 0.031 2.565 -1.075 0.000 0.000 0.000 0.148 -0.119 -0.205 0.000
H19 1.334 2.437 0.095 0.000 0.000 0.000 0.184 -0.109 -0.164 0.000
H20 1.448 0.555 1.651 0.000 0.000 0.000 0.002 -0.001 0.004 0.000
H21 0.292 -1.341 2.738 0.000 0.000 0.000 0.003 -0.007 0.009 0.000
H22 -2.752 -1.206 -0.269 0.000 0.000 0.000 0.002 -0.001 0.003 0.000
H23 -1.595 0.690 -1.353 0.000 0.000 0.000 -0.004 0.004 -0.007 0.000

Sum of the work: 0.532 eV. Energy above the relaxed shape: 0.492 eV

## O=C(C[C@H]1CO1)C[C@H](O)c1ccc([N+](=O)[O-])cc1

atom x y z dx dy dz Fx Fy Fz work
O1 -0.022 -0.825 3.236 0.088 0.138 -0.012 -0.735 -1.629 -1.289 0.137
C2 0.057 -1.462 2.172 -0.078 -0.014 0.012 2.620 4.305 1.049 0.126
C3 0.878 -2.744 2.073 0.018 0.028 0.030 -2.227 2.643 0.746 -0.028
C4 2.261 -2.390 2.042 -0.081 0.119 0.093 1.617 -3.320 -9.909 0.724
C5 3.240 -3.337 1.087 0.038 -0.052 0.027 -3.815 15.724 10.972 0.333
O6 2.621 -1.676 0.744 -0.171 0.282 0.037 0.947 -3.734 2.526 0.561
C7 -0.187 -0.603 0.808 0.020 0.149 -0.059 -5.093 -8.336 5.272 0.827
C8 -0.677 0.633 1.083 -0.045 -0.067 0.017 0.556 8.679 -2.598 0.325
O9 -1.816 0.853 1.864 -0.013 0.074 0.013 -0.043 2.012 -4.942 -0.043
C10 -0.942 1.373 -0.469 -0.054 0.020 -0.203 -0.799 -3.474 7.458 0.770
C11 -2.323 1.435 -0.842 -0.136 -0.150 -0.128 5.528 1.592 0.488 0.527
C12 -2.266 2.279 -1.990 0.142 0.130 -0.026 -11.569 -3.344 4.693 1.100
C13 -1.222 2.562 -2.657 0.092 0.089 0.093 -0.183 1.314 -3.917 0.132
N14 -1.452 3.125 -3.946 0.089 0.058 0.127 -2.824 1.840 -6.152 0.463
O15 -0.503 3.410 -4.685 0.055 0.059 0.057 -0.493 -0.462 1.762 -0.023
O16 -2.745 3.300 -4.577 -0.048 0.063 -0.148 4.554 -1.052 3.836 0.426
C17 -0.023 2.185 -2.236 -0.012 -0.074 0.093 4.598 3.109 -3.373 0.299
C18 0.261 1.820 -1.007 0.069 0.124 0.072 0.014 -2.132 0.809 0.103
H19 0.643 -3.278 2.917 -0.005 0.087 -0.014 -0.604 -1.779 1.847 0.089
H20 0.452 -3.062 1.212 -0.082 0.243 0.061 -0.348 -2.380 -2.791 0.360
H21 2.635 -2.036 2.849 -0.151 0.007 0.029 2.742 2.508 5.063 0.125
H22 4.140 -3.271 1.285 -0.115 0.115 -0.006 8.431 0.737 1.634 0.447
H23 2.890 -3.898 0.567 0.127 0.172 0.107 -7.553 -11.414 -10.871 2.043
H24 -0.911 -1.379 0.409 0.112 -0.070 0.016 -0.395 1.162 -0.288 0.065
H25 0.524 -0.756 0.191 -0.131 0.078 -0.011 5.506 -0.265 -3.846 0.350
H26 0.291 1.335 1.319 0.104 0.102 -0.242 -2.310 -1.403 0.586 0.263
H27 -1.727 0.421 2.628 -0.156 0.036 -0.072 0.709 -2.600 4.715 0.272
H28 -3.073 1.137 -0.052 -0.055 -0.196 0.023 0.622 0.538 -1.666 0.089
H29 -3.410 2.359 -2.124 -0.006 0.019 0.208 2.114 1.353 -1.686 0.169
H30 0.786 2.565 -2.823 -0.025 0.030 0.149 0.484 -0.250 -0.780 0.068
H31 1.367 1.660 -0.785 0.164 0.134 -0.053 -2.050 0.058 0.656 0.182

Sum of the work: 11.280 eV. Energy above the relaxed shape: 11.348 eV